Relaxed molecules: computed positions (Å); atoms in the order of the SMILES, hydrogens last

atom x y z
C1 2.184 -0.758 3.714
C2 0.863 -0.529 3.028
O3 1.146 -0.175 1.663
C4 0.066 0.099 0.912
O5 -1.062 0.056 1.331
C6 0.460 0.464 -0.496
C7 -0.732 0.708 -1.387
C8 -1.625 -0.486 -1.786
C9 -1.761 0.144 -3.190
C10 -0.480 0.956 -2.892
H11 2.738 -1.559 3.230
H12 2.791 0.145 3.692
H13 2.014 -1.035 4.754
H14 0.237 -1.420 3.035
H15 0.296 0.279 3.489
H16 1.079 -0.345 -0.891
H17 1.107 1.343 -0.442
H18 -1.354 1.503 -0.974
H19 -1.038 -1.406 -1.824
H20 -2.524 -0.661 -1.201
H21 -2.632 0.794 -3.245
H22 -1.755 -0.518 -4.051
H23 0.410 0.420 -3.225
H24 -0.427 1.985 -3.241

Bonds of each atom but hydrogen, with their lengths:
C1: C2 1.506, H11 1.088, H12 1.088, H13 1.090
C2: C1 1.506, O3 1.438, H14 1.089, H15 1.089
O3: C2 1.438, C4 1.344
C4: O3 1.344, O5 1.204, C6 1.507
O5: C4 1.204
C6: C4 1.507, C7 1.508, H16 1.093, H17 1.093
C7: C6 1.508, C8 1.543, C10 1.546, H18 1.091
C8: C7 1.543, C9 1.545, H19 1.092, H20 1.087
C9: C8 1.545, C10 1.546, H21 1.088, H22 1.086
C10: C7 1.546, C9 1.546, H23 1.091, H24 1.088

Double bond: C4=O5

SMILES: CCOC(=O)CC1CCC1

atom x y z
C1 2.273 2.033 -0.192
C2 1.683 0.854 -0.417
C3 2.335 -0.250 -1.192
C4 0.324 0.595 0.106
N5 -0.291 1.568 0.804
C6 -1.506 1.301 1.257
C7 -2.146 0.082 1.039
C8 -1.424 -0.838 0.308
C9 -1.975 -2.207 -0.024
F10 -2.039 -2.392 -1.341
F11 -3.209 -2.362 0.467
F12 -1.212 -3.171 0.488
N13 -0.201 -0.604 -0.161
H14 3.265 2.229 -0.573
H15 1.772 2.806 0.370
H16 3.326 0.056 -1.517
H17 2.420 -1.152 -0.587
H18 1.740 -0.516 -2.064
H19 -1.994 2.088 1.818
H20 -3.137 -0.123 1.410

Bonds of each atom but hydrogen, with their lengths:
C1: C2 1.337, H14 1.081, H15 1.079
C2: C1 1.337, C3 1.498, C4 1.479
C3: C2 1.498, H16 1.087, H17 1.089, H18 1.089
C4: C2 1.479, N5 1.346, N13 1.336
N5: C4 1.346, C6 1.324
C6: N5 1.324, C7 1.394, H19 1.083
C7: C6 1.394, C8 1.379, H20 1.078
C8: C7 1.379, C9 1.513, N13 1.331
C9: C8 1.513, F10 1.331, F11 1.337, F12 1.332
F10: C9 1.331
F11: C9 1.337
F12: C9 1.332
N13: C4 1.336, C8 1.331

Double bond: C1=C2
Aromatic bonds: C4:N5, C4:N13, N5:C6, C6:C7, C7:C8, C8:N13

SMILES: C=C(C)c1nccc(C(F)(F)F)n1

atom x y z
C1 -2.920 -1.987 0.302
O2 -1.612 -2.520 0.073
P3 -0.300 -1.798 0.643
O4 -0.823 -1.532 2.157
C5 0.051 -0.804 3.013
O6 -0.455 -0.253 0.131
C7 0.104 0.075 -1.143
C8 0.777 1.432 -1.084
C9 1.961 1.416 -0.128
C10 1.209 1.838 -2.488
H11 -3.236 -2.200 1.319
H12 -2.929 -0.911 0.138
H13 -3.584 -2.474 -0.406
H14 1.079 -1.163 2.919
H15 0.019 0.257 2.772
H16 -0.290 -0.961 4.031
H17 0.834 -0.688 -1.439
H18 -0.699 0.077 -1.882
H19 0.036 2.148 -0.719
H20 2.722 0.717 -0.481
H21 1.657 1.110 0.871
H22 2.418 2.402 -0.059
H23 1.687 2.816 -2.478
H24 1.928 1.122 -2.890
H25 0.360 1.882 -3.170

Bonds of each atom but hydrogen, with their lengths:
C1: O2 1.431, H11 1.086, H12 1.088, H13 1.086
O2: C1 1.431, P3 1.602
P3: O2 1.602, O4 1.624, O6 1.635
O4: P3 1.624, C5 1.424
C5: O4 1.424, H14 1.093, H15 1.088, H16 1.085
O6: P3 1.635, C7 1.429
C7: O6 1.429, C8 1.516, H17 1.097, H18 1.091
C8: C7 1.516, C9 1.522, C10 1.524, H19 1.093
C9: C8 1.522, H20 1.092, H21 1.088, H22 1.089
C10: C8 1.524, H23 1.089, H24 1.091, H25 1.090

SMILES: COP(OC)OCC(C)C

atom x y z
C1 0.028 3.234 0.092
C2 -0.394 2.291 1.186
O3 -1.485 2.364 1.712
C4 0.627 1.255 1.592
C5 0.030 0.107 2.374
C6 -1.019 -0.724 1.612
C7 -0.617 -1.037 0.198
C8 0.329 -2.021 -0.092
C9 0.736 -2.269 -1.395
C10 0.204 -1.533 -2.457
N11 0.656 -1.741 -3.763
C12 -0.743 -0.548 -2.177
C13 -1.144 -0.310 -0.868
N14 1.051 -0.858 2.883
O15 2.195 -0.571 2.629
H16 0.117 2.670 -0.838
H17 1.010 3.655 0.308
H18 -0.705 4.025 -0.026
H19 1.388 1.764 2.190
H20 1.145 0.889 0.704
H21 -0.450 0.466 3.289
H22 -1.185 -1.642 2.179
H23 -1.949 -0.159 1.614
H24 0.753 -2.608 0.713
H25 1.472 -3.037 -1.594
H26 -0.006 -1.477 -4.474
H27 1.019 -2.664 -3.932
H28 -1.171 0.028 -2.987
H29 -1.888 0.453 -0.674

Bonds of each atom but hydrogen, with their lengths:
C1: C2 1.505, H16 1.091, H17 1.090, H18 1.085
C2: C1 1.505, O3 1.213, C4 1.510
O3: C2 1.213
C4: C2 1.510, C5 1.512, H19 1.094, H20 1.091
C5: C4 1.512, C6 1.540, N14 1.494, H21 1.094
C6: C5 1.540, C7 1.503, H22 1.092, H23 1.088
C7: C6 1.503, C8 1.395, C13 1.394
C8: C7 1.395, C9 1.387, H24 1.083
C9: C8 1.387, C10 1.397, H25 1.082
C10: C9 1.397, N11 1.398, C12 1.395
N11: C10 1.398, H26 1.007, H27 1.006
C12: C10 1.395, C13 1.390, H28 1.082
C13: C7 1.394, C12 1.390, H29 1.083
N14: C5 1.494, O15 1.206
O15: N14 1.206

Double bonds: C2=O3, N14=O15
Aromatic bonds: C7:C8, C7:C13, C8:C9, C9:C10, C10:C12, C12:C13

SMILES: CC(=O)C[C@@H](Cc1ccc(N)cc1)N=O

atom x y z
C1 -2.332 2.180 -0.283
C2 -1.270 2.316 -1.365
C3 -0.095 1.377 -1.141
C4 -0.448 -0.061 -1.367
O5 -1.401 -0.500 -1.918
O6 0.580 -0.955 -0.956
C7 0.632 -1.204 0.371
O8 -0.134 -0.722 1.163
C9 1.753 -2.149 0.701
C10 1.797 -2.442 2.184
Cl11 3.143 -3.558 2.537
H12 -1.910 2.387 0.701
H13 -2.745 1.174 -0.264
H14 -3.150 2.877 -0.452
H15 -1.706 2.115 -2.344
H16 -0.891 3.338 -1.386
H17 0.305 1.473 -0.131
H18 0.729 1.590 -1.827
H19 2.691 -1.710 0.361
H20 1.612 -3.064 0.126
H21 1.960 -1.543 2.767
H22 0.883 -2.920 2.523

Bonds of each atom but hydrogen, with their lengths:
C1: C2 1.522, H12 1.090, H13 1.088, H14 1.088
C2: C1 1.522, C3 1.521, H15 1.090, H16 1.090
C3: C2 1.521, C4 1.498, H17 1.091, H18 1.093
C4: C3 1.498, O5 1.185, O6 1.423
O5: C4 1.185
O6: C4 1.423, C7 1.351
C7: O6 1.351, O8 1.203, C9 1.503
O8: C7 1.203
C9: C7 1.503, C10 1.512, H19 1.090, H20 1.090
C10: C9 1.512, Cl11 1.784, H21 1.084, H22 1.086
Cl11: C10 1.784

Double bonds: C4=O5, C7=O8

SMILES: CCCC(=O)OC(=O)CCCl

atom x y z
C1 3.067 3.007 -0.942
C2 2.490 1.668 -0.873
C3 2.035 0.553 -0.810
C4 1.467 -0.778 -0.773
C5 1.856 -1.721 -1.945
O6 2.873 -2.176 -2.378
N7 0.544 -1.815 -2.331
C8 0.012 -0.950 -1.317
O9 -0.875 -1.658 -0.493
C10 -1.466 -0.955 0.524
C11 -1.086 0.327 0.903
C12 -1.745 0.941 1.969
C13 -2.762 0.288 2.649
C14 -3.129 -0.998 2.258
C15 -2.488 -1.620 1.200
H16 2.461 3.655 -1.572
H17 3.127 3.452 0.049
H18 4.070 2.966 -1.360
H19 1.580 -1.257 0.198
H20 0.098 -2.315 -3.081
H21 -0.456 -0.035 -1.682
H22 -0.284 0.851 0.402
H23 -1.447 1.937 2.265
H24 -3.262 0.770 3.476
H25 -3.920 -1.519 2.780
H26 -2.758 -2.617 0.883

Bonds of each atom but hydrogen, with their lengths:
C1: C2 1.460, H16 1.088, H17 1.088, H18 1.087
C2: C1 1.460, C3 1.206
C3: C2 1.206, C4 1.448
C4: C3 1.448, C5 1.554, C8 1.563, H19 1.089
C5: C4 1.554, O6 1.195, N7 1.371
O6: C5 1.195
N7: C5 1.371, C8 1.435, H20 1.006
C8: C4 1.563, N7 1.435, O9 1.403, H21 1.091
O9: C8 1.403, C10 1.370
C10: O9 1.370, C11 1.390, C15 1.394
C11: C10 1.390, C12 1.396, H22 1.081
C12: C11 1.396, C13 1.387, H23 1.081
C13: C12 1.387, C14 1.393, H24 1.080
C14: C13 1.393, C15 1.385, H25 1.081
C15: C10 1.394, C14 1.385, H26 1.080

Double bond: C5=O6
Triple bond: C2#C3
Aromatic bonds: C10:C11, C10:C15, C11:C12, C12:C13, C13:C14, C14:C15

SMILES: CC#C[C@@H]1C(=O)N[C@H]1Oc1ccccc1

atom x y z
C1 -0.924 2.126 2.802
O2 -1.369 2.151 1.452
C3 -0.826 1.194 0.689
C4 0.098 0.199 0.916
C5 0.220 -0.449 -0.339
C6 1.083 -1.623 -0.682
C7 1.273 -1.805 -2.180
O8 0.069 -2.131 -2.845
N9 -0.566 0.106 -1.253
N10 -1.203 1.110 -0.601
H11 0.153 2.282 2.852
H12 -1.440 2.935 3.306
H13 -1.180 1.174 3.268
H14 0.611 -0.030 1.832
H15 2.059 -1.496 -0.208
H16 0.640 -2.532 -0.270
H17 1.957 -2.632 -2.362
H18 1.717 -0.899 -2.604
H19 -0.523 -1.385 -2.692
H20 -1.851 1.704 -1.083

Bonds of each atom but hydrogen, with their lengths:
C1: O2 1.422, H11 1.089, H12 1.084, H13 1.090
O2: C1 1.422, C3 1.339
C3: O2 1.339, C4 1.377, N10 1.347
C4: C3 1.377, C5 1.418, H14 1.075
C5: C4 1.418, C6 1.497, N9 1.327
C6: C5 1.497, C7 1.521, H15 1.092, H16 1.092
C7: C6 1.521, O8 1.414, H17 1.089, H18 1.094
O8: C7 1.414, H19 0.965
N9: C5 1.327, N10 1.356
N10: C3 1.347, N9 1.356, H20 1.003

Aromatic bonds: C3:C4, C3:N10, C4:C5, C5:N9, N9:N10

SMILES: COc1cc(CCO)n[nH]1

atom x y z
N1 -2.295 2.241 -1.269
C2 -2.097 1.593 -0.333
C3 -1.826 0.766 0.838
C4 -0.559 -0.035 0.725
O5 -0.366 -0.781 1.807
C6 0.280 -0.001 -0.331
C7 1.484 -0.825 -0.310
N8 2.294 -0.753 -1.388
O9 1.764 -1.561 0.646
H10 -2.658 0.080 1.000
H11 -1.758 1.400 1.722
H12 0.487 -1.265 1.641
H13 0.057 0.631 -1.175
H14 3.124 -1.316 -1.401
H15 2.072 -0.174 -2.173

Bonds of each atom but hydrogen, with their lengths:
N1: C2 1.156
C2: N1 1.156, C3 1.459
C3: C2 1.459, C4 1.503, H10 1.090, H11 1.090
C4: C3 1.503, O5 1.328, C6 1.349
O5: C4 1.328, H12 0.995
C6: C4 1.349, C7 1.459, H13 1.078
C7: C6 1.459, N8 1.350, O9 1.239
N8: C7 1.350, H14 1.003, H15 1.000
O9: C7 1.239

Double bonds: C4=C6, C7=O9
Triple bond: N1#C2

SMILES: N#CC/C(O)=C/C(N)=O